Calculated geometry and vibrations (isolated molecules, Å, at the energy minimum)

**NC(=O)N(N)C(=O)O, C2H5N3O3**

13
NC(=O)N(N)C(=O)O
H -0.36 -2.05 -2.00
C 0.29 0.67 1.50
O 0.14 -1.97 0.43
H 0.62 1.94 -0.74
O 0.31 1.83 1.80
C -0.03 -1.01 -0.32
N -0.29 -1.13 -1.63
H 0.41 -1.18 1.82
H -0.44 -0.31 -2.18
O 0.48 -0.33 2.33
N 0.03 0.30 0.15
H -0.96 1.90 -0.41
N -0.19 1.34 -0.77

Vibrational wavenumbers, cm⁻¹: 83, 120, 162, 208, 307, 335, 391, 446, 491, 617, 641, 661, 771, 782, 793, 902, 1010, 1098, 1159, 1233, 1311, 1365, 1462, 1534, 1589, 1713, 1737, 1850, 3226, 3483, 3551, 3617, 3765
Zero-point energy: 60.6 kcal/mol
Entropy at 298.15 K (vibrations below 60 cm^-1 counted as 60): 364.9 J/(mol K)
Rotational constants (GHz): 3.458, 1.932, 1.247

**NCN(C(=O)O)C(=O)O, C3H6N2O4**

15
NCN(C(=O)O)C(=O)O
C -1.38 -0.28 -0.07
O -2.10 -0.81 -0.91
N 1.33 1.56 0.69
C 0.78 0.29 1.03
H -2.84 0.45 0.79
H 0.13 0.39 1.90
O 1.93 -0.92 -1.04
H 1.97 1.47 -0.09
N -0.02 -0.38 -0.03
H -0.91 -1.50 -1.84
C 0.73 -0.99 -1.07
O -1.88 0.47 0.92
O 0.05 -1.60 -2.01
H 0.62 2.24 0.47
H 1.59 -0.40 1.26

Vibrational wavenumbers, cm⁻¹: 57, 95, 118, 155, 306, 343, 435, 444, 464, 493, 571, 635, 670, 771, 779, 795, 841, 851, 895, 1072, 1152, 1159, 1205, 1266, 1315, 1414, 1420, 1476, 1494, 1517, 1665, 1754, 1851, 3134, 3195, 3393, 3529, 3624, 3793
Zero-point energy: 71.7 kcal/mol
Entropy at 298.15 K (vibrations below 60 cm^-1 counted as 60): 383.6 J/(mol K)
Rotational constants (GHz): 1.984, 1.788, 1.001